Bond dissociation enthalpies of [N-]=[N+]=NC=CC(N)=O (computed, gas phase, 298.15 K, some bonds left out, machine-learned potential, ±1.9 kJ/mol)

bond: radicals formed | bond dissociation enthalpy (kJ/mol)
- C-H: [N-]=[N+]=NC=[C]C(N)=O + hydrogen atom, [H] | 474.1
- N-H: [N-]=[N+]=NC=CC([NH])=O + hydrogen atom, [H] | 466.7
- C-C: [CH]=CN=[N+]=[N-] + N[C]=O | 426.9
- C-N: [N-]=[N+]=NC=C[C]=O + amino radical, [NH2] | 410.6
- C-N: [N]=[N+]=[N-] + [CH]=CC(N)=O | 365.7